Geometry and vibrations, computed (isolated molecules, Å, at the energy minimum)

Nc1ccc([C@H](F)CCF)cc1, C9H11F2N

23
Nc1ccc([C@H](F)CCF)cc1 C9H11F2N
H 1.148 0.719 2.800
C 1.128 0.470 1.747
N 3.072 1.872 1.379
H 3.271 1.772 2.360
C -1.019 -1.552 -0.637
H 2.813 1.051 -1.130
H -1.606 -0.250 -2.226
F -3.385 -0.376 0.554
H 3.918 1.896 0.835
C 2.060 0.656 -0.460
C -2.767 0.259 -0.522
C 1.062 -0.172 -0.950
H -2.815 -1.464 -1.791
H -0.608 -0.770 1.924
C 0.089 -0.697 -0.101
F -0.498 -2.487 -1.535
H -3.540 0.789 -1.075
C -2.080 -0.766 -1.388
C 2.104 0.989 0.897
H -1.477 -2.114 0.176
C 0.138 -0.369 1.250
H 1.051 -0.431 -2.000
H -2.057 0.975 -0.110

Harmonic vibrations (cm^-1): 33, 43, 86, 139, 180, 185, 279, 282, 315, 377, 413, 416, 440, 528, 556, 576, 628, 650, 736, 744, 832, 836, 847, 891, 917, 956, 976, 1033, 1044, 1071, 1093, 1110, 1121, 1145, 1198, 1227, 1248, 1280, 1308, 1325, 1346, 1357, 1397, 1403, 1430, 1474, 1480, 1522, 1563, 1636, 1658, 1676, 3048, 3067, 3084, 3107, 3125, 3170, 3173, 3185, 3194, 3570, 3672
Zero-point energy: 117.8 kcal/mol
Entropy at 298.15 K (vibrations below 60 cm^-1 counted as 60): 440.8 J/(mol K)
Rotational constants (GHz): 1.583, 0.546, 0.463

Nc1ccc(C[C@H](F)C(F)(F)F)cc1, C9H9F4N

23
Nc1ccc(C[C@H](F)C(F)(F)F)cc1 C9H9F4N
H 2.122 0.339 -0.560
F -2.190 -0.234 -1.548
H -1.617 -0.857 1.132
C -0.448 0.496 2.301
C -0.696 -0.292 1.187
C -0.068 -1.190 -1.086
H 0.480 1.792 4.333
F 0.043 -1.385 -3.988
C 0.218 -0.364 0.137
H 2.569 1.741 1.406
C 1.649 1.173 1.349
H -1.173 0.540 3.104
C 0.731 1.238 2.398
N 0.959 2.073 3.493
H 0.863 -1.459 -1.585
F -1.942 -0.571 -4.210
C -0.937 -0.446 -2.081
C -1.135 -1.219 -3.374
H -0.580 -2.115 -0.820
F -1.656 -2.427 -3.158
H 1.930 2.261 3.675
C 1.391 0.381 0.238
H -0.510 0.524 -2.340

Harmonic vibrations (cm^-1): 28, 45, 58, 78, 157, 178, 238, 272, 279, 322, 349, 402, 412, 417, 480, 497, 525, 578, 582, 629, 652, 700, 733, 794, 830, 834, 855, 882, 906, 954, 972, 1035, 1044, 1099, 1136, 1146, 1180, 1201, 1214, 1239, 1242, 1308, 1319, 1328, 1345, 1361, 1390, 1436, 1474, 1482, 1562, 1635, 1659, 1677, 3060, 3086, 3116, 3164, 3173, 3183, 3192, 3567, 3670
Zero-point energy: 107.7 kcal/mol
Entropy at 298.15 K (vibrations below 60 cm^-1 counted as 60): 471.2 J/(mol K)
Rotational constants (GHz): 1.988, 0.287, 0.272

Nc1ccc(C[C@H](F)[C@@H]2CO2)cc1, C10H12FNO

25
Nc1ccc(C[C@H](F)[C@@H]2CO2)cc1 C10H12FNO
H 1.158 -2.986 -3.427
H -0.408 -2.711 -1.616
C 1.831 0.172 -0.397
H 0.001 2.380 0.839
C 1.288 -1.477 -2.076
F -0.636 2.264 2.738
H -1.776 1.030 -0.125
H 1.378 0.814 2.172
C -1.795 1.252 0.936
C -3.053 1.668 1.545
C 2.092 -0.432 -1.620
H 2.923 -0.093 -2.225
H -0.028 -0.228 2.401
C 0.462 0.453 1.704
C 0.769 -0.242 0.405
C -0.027 -1.290 -0.056
O -2.559 0.332 1.713
H 2.473 0.976 -0.058
C -0.460 1.646 1.505
N 1.505 -2.046 -3.334
H -3.937 1.749 0.926
H 2.454 -1.975 -3.660
H -3.024 2.273 2.439
H -0.860 -1.629 0.547
C 0.225 -1.901 -1.277

Harmonic vibrations (cm^-1): 38, 46, 71, 99, 164, 219, 254, 273, 313, 326, 357, 404, 418, 496, 515, 561, 634, 649, 655, 730, 759, 801, 832, 839, 861, 868, 931, 956, 975, 980, 1004, 1035, 1079, 1097, 1109, 1127, 1144, 1171, 1182, 1200, 1202, 1236, 1291, 1305, 1318, 1339, 1358, 1375, 1395, 1452, 1473, 1495, 1533, 1561, 1633, 1658, 1676, 3049, 3059, 3114, 3125, 3144, 3163, 3168, 3180, 3184, 3228, 3567, 3669
Zero-point energy: 128.8 kcal/mol
Entropy at 298.15 K (vibrations below 60 cm^-1 counted as 60): 454.2 J/(mol K)
Rotational constants (GHz): 1.818, 0.413, 0.365

O=C(O)[C@H](F)CCO, C4H7FO3

15
O=C(O)[C@H](F)CCO C4H7FO3
F -1.486 1.370 1.041
H 0.742 0.598 1.782
H -1.258 -0.626 0.963
C 1.452 -0.878 0.402
H 1.046 1.221 0.160
H 0.940 -1.761 0.800
O 1.760 -1.037 -0.962
O -0.929 -0.733 -1.695
H 2.406 -0.797 0.917
C -1.252 0.189 -0.995
H -2.154 1.808 -0.719
H 0.934 -1.189 -1.433
C 0.639 0.377 0.718
C -0.852 0.259 0.471
O -1.987 1.199 -1.451

Harmonic vibrations (cm^-1): 44, 75, 195, 212, 287, 325, 365, 475, 529, 573, 622, 652, 735, 810, 907, 933, 1058, 1062, 1113, 1132, 1222, 1234, 1265, 1329, 1360, 1384, 1407, 1412, 1457, 1488, 1514, 1836, 3002, 3052, 3085, 3105, 3112, 3752, 3769
Zero-point energy: 74.2 kcal/mol
Entropy at 298.15 K (vibrations below 60 cm^-1 counted as 60): 373.3 J/(mol K)
Rotational constants (GHz): 2.936, 1.614, 1.130